## Enthalpies of homolysis, computed (gas phase, 298.15 K, from a machine-learned potential, ±0.6 kcal/mol)

### O=C(O)C1NCCS1

| bond | radicals formed | enthalpy of homolysis (kcal/mol) |
| --- | --- | --- |
| C-O | O=[C]C1NCCS1 + [OH] | 109.6 |
| O-H | [O]C(=O)C1NCCS1 + [H] | 106.3 |
| N-H | O=C(O)C1[N]CCS1 + [H] | 96.9 |
| C-H | O=C(O)C1N[CH]CS1 + [H] | 94.8 |
| C-H | O=C(O)C1NC[CH]S1 + [H] | 92.8 |
| C-C | O=[C]O + [CH]1NCCS1 | 83.4 |
| C-H | O=C(O)[C]1NCCS1 + [H] | 78.2 |

### O=C(O)C1OC(F)(Cl)CC1Cl

| bond | radicals formed | enthalpy of homolysis (kcal/mol) |
| --- | --- | --- |
| C-F | O=C(O)C1O[C](Cl)CC1Cl + [F] | 114.5 |
| O-H | [O]C(=O)C1OC(F)(Cl)CC1Cl + [H] | 111.8 |
| C-O | O=[C]C1OC(F)(Cl)CC1Cl + [OH] | 110.3 |
| C-H | O=C(O)C1OC(F)(Cl)[CH]C1Cl + [H] | 100.1 |
| C-H | O=C(O)C1OC(F)(Cl)C[C]1Cl + [H] | 97.6 |
| C-H | O=C(O)[C]1OC(F)(Cl)CC1Cl + [H] | 88.1 |
| C-Cl | O=C(O)C1O[C](F)CC1Cl + [Cl] | 84.7 |
| C-C | O=[C]O + FC1(Cl)CC(Cl)[CH]O1 | 84.3 |
| C-Cl | O=C(O)C1[CH]CC(F)(Cl)O1 + [Cl] | 81.9 |

### O=C(O)C1SCCC1Br

| bond | radicals formed | enthalpy of homolysis (kcal/mol) |
| --- | --- | --- |
| C-O | O=[C]C1SCCC1Br + [OH] | 109.5 |
| O-H | [O]C(=O)C1SCCC1Br + [H] | 108.7 |
| C-H | O=C(O)C1SCC[C]1Br + [H] | 99.2 |
| C-H | O=C(O)C1SC[CH]C1Br + [H] | 97.0 |
| C-H | O=C(O)C1S[CH]CC1Br + [H] | 93.6 |
| C-H | O=C(O)[C]1SCCC1Br + [H] | 80.5 |
| C-C | O=[C]O + BrC1[CH]SCC1 | 78.2 |
| C-Br | O=C(O)C1[CH]CCS1 + [Br] | 69.9 |

### O=C(O)C1c2cccnc2CCC1C=Nc1ccc2[nH]ncc2c1

| bond | radicals formed | enthalpy of homolysis (kcal/mol) |
| --- | --- | --- |
| C-H | O=C(O)C1c2cccnc2CCC1C=Nc1ccc2[nH]n[c]c2c1 + [H] | 117.5 |
| C-H | O=C(O)C1c2cccnc2CCC1C=Nc1[c]cc2[nH]ncc2c1 + [H] | 114.7 |
| C-H | O=C(O)C1c2cccnc2CCC1C=Nc1[c]c2cn[nH]c2cc1 + [H] | 114.5 |
| C-H | O=C(O)C1c2cccnc2CCC1C=Nc1c[c]c2[nH]ncc2c1 + [H] | 114.2 |
| C-H | O=C(O)C1c2c[c]cnc2CCC1C=Nc1ccc2[nH]ncc2c1 + [H] | 113.6 |
| C-H | O=C(O)C1c2[c]ccnc2CCC1C=Nc1ccc2[nH]ncc2c1 + [H] | 112.7 |
| C-O | O=[C]C1c2cccnc2CCC1C=Nc1ccc2[nH]ncc2c1 + [OH] | 109.9 |
| O-H | [O]C(=O)C1c2cccnc2CCC1C=Nc1ccc2[nH]ncc2c1 + [H] | 109.1 |
| C-H | O=C(O)C1c2cc[c]nc2CCC1C=Nc1ccc2[nH]ncc2c1 + [H] | 106.9 |
| C-H | O=C(O)C1c2cccnc2C[CH]C1C=Nc1ccc2[nH]ncc2c1 + [H] | 99.0 |
| N-H | O=C(O)C1c2cccnc2CCC1C=Nc1ccc2c(c1)C=N[N]2 + [H] | 98.4 |
| C-H | O=C(O)C1c2cccnc2CCC1[C]=Nc1ccc2[nH]ncc2c1 + [H] | 98.0 |
| C-N | [N]=CC1CCc2ncccc2C1C(=O)O + [c]1ccc2[nH]ncc2c1 | 93.2 |
| C-C | O=C(O)C1[CH]CCc2ncccc21 + [CH]=Nc1ccc2[nH]ncc2c1 | 91.6 |
| C-H | O=C(O)C1c2cccnc2[CH]CC1C=Nc1ccc2[nH]ncc2c1 + [H] | 87.9 |
| C-H | O=C(O)[C]1c2cccnc2CCC1C=Nc1ccc2[nH]ncc2c1 + [H] | 85.8 |
| C-H | O=C(O)C1[C](C=Nc2ccc3[nH]ncc3c2)CCc2ncccc21 + [H] | 82.8 |
| C-C | O=[C]O + [CH]1c2cccnc2CCC1C=Nc1ccc2[nH]ncc2c1 | 78.6 |

### O=C(O)CCOc1cncc2c[nH]cc12

| bond | radicals formed | enthalpy of homolysis (kcal/mol) |
| --- | --- | --- |
| C-H | O=C(O)CCOc1cncc2[c][nH]cc12 + [H] | 119.2 |
| C-H | O=C(O)CCOc1cncc2c[nH][c]c12 + [H] | 116.5 |
| O-H | [O]C(=O)CCOc1cncc2c[nH]cc12 + [H] | 109.7 |
| C-O | O=[C]CCOc1cncc2c[nH]cc12 + [OH] | 109.4 |
| C-H | O=C(O)CCOc1[c]ncc2c[nH]cc12 + [H] | 108.1 |
| C-H | O=C(O)CCOc1cn[c]c2c[nH]cc12 + [H] | 105.5 |
| C-O | [O]CCC(=O)O + [c]1cncc2c[nH]cc12 | 102.5 |
| C-H | O=C(O)C[CH]Oc1cncc2c[nH]cc12 + [H] | 97.3 |
| C-H | O=C(O)[CH]COc1cncc2c[nH]cc12 + [H] | 95.5 |
| C-C | O=[C]O + [CH2]COc1cncc2c[nH]cc12 | 93.2 |
| C-C | [CH2]C(=O)O + [CH2]Oc1cncc2c[nH]cc12 | 84.6 |
| N-H | O=C(O)CCOc1cncc2c1=C[N]C=2 + [H] | 82.4 |
| C-O | [CH2]CC(=O)O + [O]c1cncc2c[nH]cc12 | 57.5 |

### O=C(O)CN(c1nn[nH]n1)c1nnns1

| bond | radicals formed | enthalpy of homolysis (kcal/mol) |
| --- | --- | --- |
| O-H | [O]C(=O)CN(c1nn[nH]n1)c1nnns1 + [H] | 112.0 |
| C-O | O=[C]CN(c1nn[nH]n1)c1nnns1 + [OH] | 110.0 |
| C-N | O=C(O)C[N]c1nnns1 + [c]1nn[nH]n1 | 107.2 |
| C-N | O=C(O)C[N]c1nn[nH]n1 + [c]1nnns1 | 102.1 |
| N-H | O=C(O)CN(C1=N[N]N=N1)c1nnns1 + [H] | 99.7 |
| C-H | O=C(O)[CH]N(c1nn[nH]n1)c1nnns1 + [H] | 94.5 |
| C-C | O=[C]O + [CH2]N(c1nn[nH]n1)c1nnns1 | 87.0 |
| C-N | [CH2]C(=O)O + [N](c1nn[nH]n1)c1nnns1 | 74.2 |

### O=C(O)COc1nc(S(=O)(=O)c2ccccc2)nn1CO

| bond | radicals formed | enthalpy of homolysis (kcal/mol) |
| --- | --- | --- |
| C-H | O=C(O)COc1nc(S(=O)(=O)c2[c]cccc2)nn1CO + [H] | 115.2 |
| C-O | [O]CC(=O)O + O=S(=O)(c1ccccc1)c1n[c]n(CO)n1 | 114.4 |
| C-H | O=C(O)COc1nc(S(=O)(=O)c2c[c]ccc2)nn1CO + [H] | 113.3 |
| C-H | O=C(O)COc1nc(S(=O)(=O)c2cc[c]cc2)nn1CO + [H] | 112.9 |
| O-H | [O]C(=O)COc1nc(S(=O)(=O)c2ccccc2)nn1CO + [H] | 112.6 |
| C-O | O=[C]COc1nc(S(=O)(=O)c2ccccc2)nn1CO + [OH] | 110.0 |
| O-H | [O]Cn1nc(S(=O)(=O)c2ccccc2)nc1OCC(=O)O + [H] | 108.4 |
| C-H | O=C(O)[CH]Oc1nc(S(=O)(=O)c2ccccc2)nn1CO + [H] | 94.9 |
| C-H | O=C(O)COc1nc(S(=O)(=O)c2ccccc2)nn1[CH]O + [H] | 94.1 |
| C-O | [CH2]n1nc(S(=O)(=O)c2ccccc2)nc1OCC(=O)O + [OH] | 92.8 |
| C-C | O=[C]O + [CH2]Oc1nc(S(=O)(=O)c2ccccc2)nn1CO | 91.1 |
| C-N | O=C(O)COC1=NC(S(=O)(=O)c2ccccc2)=N[N]1 + [CH2]O | 90.4 |
| C-S | O=C(O)COc1nc([S](=O)=O)nn1CO + [c]1ccccc1 | 84.1 |
| C-S | O=C(O)COc1n[c]nn1CO + O=[S](=O)c1ccccc1 | 81.6 |
| C-O | [CH2]C(=O)O + [O]c1nc(S(=O)(=O)c2ccccc2)nn1CO | 62.0 |

### O=C(O)Cc1c[nH]nn1

| bond | radicals formed | enthalpy of homolysis (kcal/mol) |
| --- | --- | --- |
| C-H | O=C(O)Cc1[c][nH]nn1 + [H] | 122.2 |
| O-H | [O]C(=O)Cc1c[nH]nn1 + [H] | 110.4 |
| C-O | O=[C]Cc1c[nH]nn1 + [OH] | 110.1 |
| C-C | [CH2]C(=O)O + [c]1c[nH]nn1 | 107.6 |
| N-H | O=C(O)CC1=C[N]N=N1 + [H] | 107.2 |
| C-H | O=C(O)[CH]c1c[nH]nn1 + [H] | 84.7 |
| C-C | O=[C]O + [CH2]c1c[nH]nn1 | 83.4 |